Bonds broken and formed (computed, gas phase, 298.15 K, bond dissociation enthalpies in kcal/mol, from a machine-learned potential, ±0.5 kcal/mol)

O=C(O)C1COCN1 + [H][H] → O=CO + C1COCN1
Broken: C-C in O=C(O)C1COCN1 88.3, H-H in [H][H] 104.1
Formed: C-H in O=CO 98.4, C-H in C1COCN1 95.1
ΔH = 192.4 - 193.5 = -1.1 kcal/mol